# Computed electron affinities of radicals (isolated molecules, 298.15 K, ±0.5 kcal/mol)

radical,anion,electron affinity (kcal/mol)
C[N]c1csc(F)n1,C[N-]c1csc(F)n1,40.1
[NH]Cc1cc(C=O)cc(C(CCCO)n2cnnc2)n1,[NH-]Cc1cc(C=O)cc(C(CCCO)n2cnnc2)n1,46.8
NCc1cc(C=O)cc(C(CCC[O])n2cnnc2)n1,NCc1cc(C=O)cc(C(CCC[O-])n2cnnc2)n1,70.8
O=C[CH]CCCCC(=O)O,O=C[CH-]CCCCC(=O)O,62.7
O=CCCCC[CH]C(=O)O,O=CCCCC[CH-]C(=O)O,49.2
[O]C(=O)CCCCCC=O,O=CCCCCCC(=O)[O-],81.4
[O]C(=O)CCC=S,O=C([O-])CCC=S,87.8
CC(C)C1=C[N]C(C=O)=N1,CC(C)c1c[n-]c(C=O)n1,74.3
Cc1ccc([CH]C(=O)OC(C)CN(C)C)cc1,Cc1ccc([CH-]C(=O)OC(C)CN(C)C)cc1,45.0
O=CC1=N[N]C(O)=N1,O=Cc1n[n-]c(O)n1,86.7
[O]c1nc(C=O)n[nH]1,O=Cc1n[nH]c([O-])n1,77.7
O=C([CH]F)Nc1cccc(S)c1,O=C([CH-]F)Nc1cccc(S)c1,45.2
O=C(CF)[N]c1cccc(S)c1,O=C(CF)[N-]c1cccc(S)c1,72.8
O=C(CF)Nc1cccc([S])c1,O=C(CF)Nc1cccc([S-])c1,59.7
COC(=O)C1=Cc2cccc(SC)c2[N]1,COC(=O)c1cc2cccc(SC)c2[n-]1,69.6
Cc1ccc(CC([NH])(C#N)C(C)(C)C)cc1,Cc1ccc(CC([NH-])(C#N)C(C)(C)C)cc1,42.5